# Calculated isomers (gas phase, 298.15 K)

## C12H11FO2 (±0.7 kcal/mol)

isomer: relative enthalpy (kcal/mol)
O[C@@H](Cc1ccco1)c1ccc(F)cc1: 0.0
O[C@@H](Cc1ccc(F)cc1)c1ccco1: 0.5
C#C[C@@H](O)CC(=O)Cc1ccc(F)cc1: 29.6

## C10H20N2O (±0.2 kcal/mol)

CC(C)N1CCC[C@@H]1/C=C(\O)CN: 0.0
CC(C)N1CCC[C@@H]1/C=C(/O)CN: 5.0

## C9H12FN (±0.5 kcal/mol)

CC(C)(C)c1cccnc1F: 0.0
C[C@@H](CF)c1cccc(N)c1: 0.6
Cc1cc(N(C)C)ccc1F: 13.8

## C8H11FO2 (±0.2 kcal/mol)

COC(=O)/C(=C\CF)C1CC1: 0.0
COC(=O)/C(=C/CF)C1CC1: 1.8

## C7H14N2O (±0.2 kcal/mol)

C=C(CO/C=C\N)N(C)C: 0.0
C=C(CO/C=C/N)N(C)C: 3.5

## C11H15ClF3NO2 (±0.3 kcal/mol)

N[C@@]12C[C@@H]3OCCC[C@H]3[C@]1(C(F)(F)F)[C@H](Cl)CO2: 0.0
N[C@@]12C[C@H]3OCCC[C@@H]3[C@]1(C(F)(F)F)[C@@H](Cl)CO2: 3.2
N[C@@]12C[C@@H]3OCCC[C@@H]3[C@@]1(C(F)(F)F)[C@@H](Cl)CO2: 23.4
N[C@@]12C[C@H]3OCCC[C@@H]3[C@@]1(C(F)(F)F)[C@H](Cl)CO2: 26.1

## C15H15F3N2 (±0.9 kcal/mol)

C[C@@H](NCc1ccnc(C(F)(F)F)c1)c1ccccc1: 0.0
CN(c1ccc2ccccc2c1)C1(C(F)(F)F)CNC1: 22.1

## C9H10OS (±0.5 kcal/mol)

CC(=O)Cc1ccc(S)cc1: 0.0
CC(=O)[C@@H](S)c1ccccc1: 1.5
O=C(CS)Cc1ccccc1: 2.5
CS/C=C/c1cccc(O)c1: 12.8
SC1=CCC[C@@H]1c1ccco1: 24.3
C=CCS/C=C\c1ccco1: 42.1
CC#C[C@@H](O)Cc1cccs1: 44.6
CC#CCOC(=S)CC#CC: 88.7